Calculated conformers of C[Si](C)(C)CC(=O)/N=C/C1CCC1 (isolated molecules, atoms numbered as in the SMILES, hydrogens last, ±0.1 kcal/mol)

conformer	shape	energy above the lowest (kcal/mol)
1	C1-Si2-C5-C6 175°; Si2-C5-C6-O7 83°; C5-C6-N8-C9 -136°; N8-C9-C10-C11 108°	0.00
2	C1-Si2-C5-C6 -63°; Si2-C5-C6-O7 -87°; C5-C6-N8-C9 137°; N8-C9-C10-C11 -108°	0.01
3	C1-Si2-C5-C6 178°; Si2-C5-C6-O7 83°; C5-C6-N8-C9 -135°; N8-C9-C10-C11 130°	0.23
4	C1-Si2-C5-C6 -69°; Si2-C5-C6-O7 -96°; C5-C6-N8-C9 -131°; N8-C9-C10-C11 134°	0.68
5	C1-Si2-C5-C6 48°; Si2-C5-C6-O7 -98°; C5-C6-N8-C9 -172°; N8-C9-C10-C11 1°	1.61